**Calculated dissociation curves (gas phase, molecules kept rigid in the shapes that they have in contact, zero with the same shapes far apart, from a machine-learned potential, ±0.4 kJ/mol)**

S[C@@H]1C=COC1 and COC=O, S···C:

{"distance_angstrom": 3.42, "energy_kj_per_mol": -6}
{"distance_angstrom": 3.62, "energy_kj_per_mol": -15}
{"distance_angstrom": 3.82, "energy_kj_per_mol": -17}
{"distance_angstrom": 4.02, "energy_kj_per_mol": -16}
{"distance_angstrom": 4.22, "energy_kj_per_mol": -14}
{"distance_angstrom": 4.52, "energy_kj_per_mol": -10}
{"distance_angstrom": 4.82, "energy_kj_per_mol": -7}
{"distance_angstrom": 5.32, "energy_kj_per_mol": -4}
{"distance_angstrom": 5.82, "energy_kj_per_mol": -2}
{"distance_angstrom": 6.82, "energy_kj_per_mol": -1}
{"distance_angstrom": 7.82, "energy_kj_per_mol": 0}
{"distance_angstrom": 9.82, "energy_kj_per_mol": 0}

C#CCC=O and CC, C···C:

{"distance_angstrom": 3.18, "energy_kj_per_mol": -3}
{"distance_angstrom": 3.38, "energy_kj_per_mol": -7}
{"distance_angstrom": 3.58, "energy_kj_per_mol": -8}
{"distance_angstrom": 3.78, "energy_kj_per_mol": -7}
{"distance_angstrom": 3.98, "energy_kj_per_mol": -6}
{"distance_angstrom": 4.28, "energy_kj_per_mol": -5}
{"distance_angstrom": 4.58, "energy_kj_per_mol": -4}
{"distance_angstrom": 5.08, "energy_kj_per_mol": -2}
{"distance_angstrom": 5.58, "energy_kj_per_mol": -1}
{"distance_angstrom": 6.58, "energy_kj_per_mol": 0}
{"distance_angstrom": 7.58, "energy_kj_per_mol": 0}
{"distance_angstrom": 9.58, "energy_kj_per_mol": 0}

C[NH3+] and c1ccoc1, H···C:

{"distance_angstrom": 1.81, "energy_kj_per_mol": -42}
{"distance_angstrom": 2.01, "energy_kj_per_mol": -60}
{"distance_angstrom": 2.21, "energy_kj_per_mol": -65}
{"distance_angstrom": 2.41, "energy_kj_per_mol": -62}
{"distance_angstrom": 2.61, "energy_kj_per_mol": -57}
{"distance_angstrom": 2.91, "energy_kj_per_mol": -47}
{"distance_angstrom": 3.21, "energy_kj_per_mol": -38}
{"distance_angstrom": 3.71, "energy_kj_per_mol": -27}
{"distance_angstrom": 4.21, "energy_kj_per_mol": -20}
{"distance_angstrom": 5.21, "energy_kj_per_mol": -11}
{"distance_angstrom": 6.21, "energy_kj_per_mol": -6}
{"distance_angstrom": 8.21, "energy_kj_per_mol": -3}

CN(C=O)CBr and C1CO1, Br···C:

{"distance_angstrom": 3.40, "energy_kj_per_mol": -20}
{"distance_angstrom": 3.60, "energy_kj_per_mol": -27}
{"distance_angstrom": 3.80, "energy_kj_per_mol": -29}
{"distance_angstrom": 4.00, "energy_kj_per_mol": -28}
{"distance_angstrom": 4.20, "energy_kj_per_mol": -25}
{"distance_angstrom": 4.50, "energy_kj_per_mol": -21}
{"distance_angstrom": 4.80, "energy_kj_per_mol": -17}
{"distance_angstrom": 5.30, "energy_kj_per_mol": -11}
{"distance_angstrom": 5.80, "energy_kj_per_mol": -8}
{"distance_angstrom": 6.80, "energy_kj_per_mol": -4}
{"distance_angstrom": 7.80, "energy_kj_per_mol": -2}
{"distance_angstrom": 9.80, "energy_kj_per_mol": -1}

c1cc[nH]c1 and CC#N, N···C:

{"distance_angstrom": 2.68, "energy_kj_per_mol": -13}
{"distance_angstrom": 2.88, "energy_kj_per_mol": -25}
{"distance_angstrom": 3.08, "energy_kj_per_mol": -27}
{"distance_angstrom": 3.28, "energy_kj_per_mol": -26}
{"distance_angstrom": 3.48, "energy_kj_per_mol": -23}
{"distance_angstrom": 3.78, "energy_kj_per_mol": -18}
{"distance_angstrom": 4.08, "energy_kj_per_mol": -14}
{"distance_angstrom": 4.58, "energy_kj_per_mol": -9}
{"distance_angstrom": 5.08, "energy_kj_per_mol": -6}
{"distance_angstrom": 6.08, "energy_kj_per_mol": -3}
{"distance_angstrom": 7.08, "energy_kj_per_mol": -2}
{"distance_angstrom": 9.08, "energy_kj_per_mol": -1}

NNC(N)=S and FC(F)F, S···C:

{"distance_angstrom": 3.20, "energy_kj_per_mol": -11}
{"distance_angstrom": 3.40, "energy_kj_per_mol": -19}
{"distance_angstrom": 3.60, "energy_kj_per_mol": -21}
{"distance_angstrom": 3.80, "energy_kj_per_mol": -20}
{"distance_angstrom": 4.00, "energy_kj_per_mol": -18}
{"distance_angstrom": 4.30, "energy_kj_per_mol": -14}
{"distance_angstrom": 4.60, "energy_kj_per_mol": -11}
{"distance_angstrom": 5.10, "energy_kj_per_mol": -7}
{"distance_angstrom": 5.60, "energy_kj_per_mol": -5}
{"distance_angstrom": 6.60, "energy_kj_per_mol": -2}
{"distance_angstrom": 7.60, "energy_kj_per_mol": -1}
{"distance_angstrom": 9.60, "energy_kj_per_mol": 0}